Calculated electron affinities of radicals (gas phase, 298.15 K, from a machine-learned potential, ±0.5 kcal/mol):

radical                   anion                      electron affinity (kcal/mol)
CCCC(=N[O])B(O)O          CCCC(=N[O-])B(O)O          46.1
CN(C)CC(Cl)=N[O]          CN(C)CC(Cl)=N[O-]          49.3
COC(=O)C(CP(C)C)=N[O]     COC(=O)C(CP(C)C)=N[O-]     54.5
COC(=O)C(Cc1ccncc1)=N[O]  COC(=O)C(Cc1ccncc1)=N[O-]  59.0
COC(=O)[CH]C(=NO)c1cccs1  COC(=O)[CH-]C(=NO)c1cccs1  54.6
COC(=O)CC(=N[O])c1cccs1   COC(=O)CC(=N[O-])c1cccs1   52.7
COC(=O)[CH]C=NO           COC(=O)[CH-]C=NO           50.0
COC(=O)CC=N[O]            COC(=O)CC=N[O-]            43.1